Acidities (computed, gas phase, 298.15 K, ±1.8 kJ/mol):

**NCc1nnc(CSc2ccccc2)s1**

| ion formed | atom | deprotonation enthalpy (kJ/mol) |
| --- | --- | --- |
| [NH-]Cc1nnc(CSc2ccccc2)s1 | N | 1573 |

**NCc1nncs1**

| ion formed | atom | deprotonation enthalpy (kJ/mol) |
| --- | --- | --- |
| [NH-]Cc1nncs1 | N | 1581 |

**NCc1nnn[nH]1**

| ion formed | atom | deprotonation enthalpy (kJ/mol) |
| --- | --- | --- |
| NCc1nnn[n-]1 | N | 1383 |
| [NH-]Cc1nnn[nH]1 | N | 1548 |

**NCc1nnon1**

| ion formed | atom | deprotonation enthalpy (kJ/mol) |
| --- | --- | --- |
| [NH-]Cc1nnon1 | N | 1586 |